## Calculated electron affinities of radicals (gas phase, 298.15 K, ±0.5 kcal/mol)

| radical | anion | electron affinity (kcal/mol) |
| --- | --- | --- |
| C=C[C](C=O)N=C=O | C=C[C-](C=O)N=C=O | 51.1 |
| C=CC([CH]C#N)N=C=O | C=CC([CH-]C#N)N=C=O | 51.8 |
| C=CC([CH]C(=O)O)N=C=O | C=CC([CH-]C(=O)O)N=C=O | 56.6 |
| C=CC(CC([O])=O)N=C=O | C=CC(CC(=O)[O-])N=C=O | 88.9 |
| C=CC([CH]C(C)=O)N=C=O | C=CC([CH-]C(C)=O)N=C=O | 55.5 |
| [CH2]C(=O)CC(C=C)N=C=O | C=CC(CC([CH2-])=O)N=C=O | 52.1 |
| C=CC(CC[O])N=C=O | C=CC(CC[O-])N=C=O | 52.6 |
| C=C[C](N=C=O)C(=O)O | C=C[C-](N=C=O)C(=O)O | 48.2 |
| C=CC(N=C=O)C([O])=O | C=CC(N=C=O)C(=O)[O-] | 98.0 |
| C=C[C](N=C=O)C(N)=O | C=C[C-](N=C=O)C(N)=O | 45.9 |
| C=CC([N]C(C)=O)N=C=O | C=CC(N=C=O)[N-]C(C)=O | 77.4 |
| [CH2]C(=O)NC(C=C)N=C=O | C=CC(N=C=O)NC([CH2-])=O | 47.4 |